Computed bond strengths (gas phase, 298.15 K, some bonds left out, machine-learned potential, ±0.5 kcal/mol)

**CSc1ncccc1C(=O)O**

bond: radicals formed | bond dissociation enthalpy (kcal/mol)
- C-H: CSc1nc[c]cc1C(=O)O + [H] (hydrogen atom) | 114.5
- C-H: CSc1ncc[c]c1C(=O)O + [H] (hydrogen atom) | 113.1
- O-H: CSc1ncccc1C([O])=O + [H] (hydrogen atom) | 109.1
- C-O: CSc1ncccc1[C]=O + [OH] (hydroxyl radical) | 108.3
- C-H: CSc1n[c]ccc1C(=O)O + [H] (hydrogen atom) | 107.1
- C-C: CSc1[c]cccn1 + O=[C]O | 105.1
- C-H: [CH2]Sc1ncccc1C(=O)O + [H] (hydrogen atom) | 95.2
- C-S: C[S] + O=C(O)c1[c]nccc1 | 83.6
- C-S: [CH3] (methyl radical) + O=C(O)c1cccnc1[S] | 73.7

**OCc1ccc(C2CO2)o1**

- C-H: OCc1c[c]c(C2CO2)o1 + [H] (hydrogen atom) | 121.4
- C-H: OCc1[c]cc(C2CO2)o1 + [H] (hydrogen atom) | 120.3
- C-C: OCc1cc[c]o1 + [CH]1CO1 | 117.0
- C-C: [CH2]O + [c]1ccc(C2CO2)o1 | 107.9
- O-H: [O]Cc1ccc(C2CO2)o1 + [H] (hydrogen atom) | 107.0
- C-H: OCc1ccc(C2[CH]O2)o1 + [H] (hydrogen atom) | 103.9
- C-H: OCc1ccc([C]2CO2)o1 + [H] (hydrogen atom) | 97.1
- C-H: O[CH]c1ccc(C2CO2)o1 + [H] (hydrogen atom) | 83.8
- C-O: [OH] (hydroxyl radical) + [CH2]c1ccc(C2CO2)o1 | 77.1

**N#CCC(=Cc1ccc([N+](=O)[O-])cc1)C1CC1**

- C-C: [CH]=C(CC#N)C1CC1 + O=[N+]([O-])c1cc[c]cc1 | 116.9
- C-H: N#CCC(=Cc1c[c]c([N+](=O)[O-])cc1)C1CC1 + [H] (hydrogen atom) | 115.5
- C-H: N#CCC(=Cc1[c]cc([N+](=O)[O-])cc1)C1CC1 + [H] (hydrogen atom) | 112.5
- C-C: N#CC[C]=Cc1ccc([N+](=O)[O-])cc1 + [CH]1CC1 | 109.2
- C-H: N#CCC(=Cc1ccc([N+](=O)[O-])cc1)C1[CH]C1 + [H] (hydrogen atom) | 109.2
- C-C: [C]#N + [CH2]C(=Cc1ccc([N+](=O)[O-])cc1)C1CC1 | 103.9
- C-H: N#CCC(=[C]c1ccc([N+](=O)[O-])cc1)C1CC1 + [H] (hydrogen atom) | 102.1
- C-H: N#CCC(=Cc1ccc([N+](=O)[O-])cc1)[C]1CC1 + [H] (hydrogen atom) | 92.9
- C-C: [CH2]C#N + O=[N+]([O-])c1ccc(C=[C]C2CC2)cc1 | 88.3
- C-H: N#C[CH]C(=Cc1ccc([N+](=O)[O-])cc1)C1CC1 + [H] (hydrogen atom) | 79.4